Electron affinities of radicals, computed (gas phase, 298.15 K, ±0.5 kcal/mol)

radical,anion,electron affinity (kcal/mol)
[NH]NC1CCCSCC1,[NH-]NC1CCCSCC1,5.3
N[N]C1CCCSCC1,N[N-]C1CCCSCC1,9.5
NNC1CC[N]C1C(=O)c1cnc(Br)o1,NNC1CC[N-]C1C(=O)c1cnc(Br)o1,44.5
NNC1CCN[C]1C(=O)c1cnc(Br)o1,NNC1CCN[C-]1C(=O)c1cnc(Br)o1,39.6
[NH]NC1CCOC1,[NH-]NC1CCOC1,6.3
N[N]C1CCOC1,N[N-]C1CCOC1,8.6
[NH]NC1CCOCC1,[NH-]NC1CCOCC1,4.8
N[N]C1CCOCC1,N[N-]C1CCOCC1,5.7
N[N]C1CCSC1NO,N[N-]C1CCSC1NO,21.7
NNC1CCSC1N[O],NNC1CCSC1N[O-],26.2
[NH]NC1CCSCC1,[NH-]NC1CCSCC1,6.2
N[N]C1CCSCC1,N[N-]C1CCSCC1,8.6